Conformers, calculated (gas phase, atoms numbered as in the SMILES, hydrogens last, machine-learned potential, ±0.4 kJ/mol)

COC[C@H](CN)C(N)=O

{"conformer": "1", "shape": "C1-O2-C3-C4 -177°; O2-C3-C4-C5 -161°; C3-C4-C5-N6 -57°; C4-C5-N6-H18 170°; C3-C4-C7-N8 -52°; hydrogen bond N8-H···O2 2.04 Å", "relative_energy_kj_per_mol": 0.0}
{"conformer": "2", "shape": "C1-O2-C3-C4 -74°; O2-C3-C4-C5 -45°; C3-C4-C5-N6 -51°; C4-C5-N6-H18 73°; C3-C4-C7-N8 90°; hydrogen bond N8-H···N6 2.06 Å", "relative_energy_kj_per_mol": 5.1}
{"conformer": "3", "shape": "C1-O2-C3-C4 -180°; O2-C3-C4-C5 -164°; C3-C4-C5-N6 174°; C4-C5-N6-H18 61°; C3-C4-C7-N8 -63°; hydrogen bond N8-H···O2 2.10 Å", "relative_energy_kj_per_mol": 5.8}
{"conformer": "4", "shape": "C1-O2-C3-C4 -178°; O2-C3-C4-C5 -162°; C3-C4-C5-N6 -63°; C4-C5-N6-H18 -60°; C3-C4-C7-N8 -46°; hydrogen bond N8-H···O2 2.04 Å", "relative_energy_kj_per_mol": 7.4}
{"conformer": "5", "shape": "C1-O2-C3-C4 179°; O2-C3-C4-C5 -163°; C3-C4-C5-N6 66°; C4-C5-N6-H18 73°; C3-C4-C7-N8 -57°; hydrogen bond N8-H···O2 2.06 Å", "relative_energy_kj_per_mol": 8.1}

O=C(NC1CCCC1)c1[nH]ccc1/C=N/O

{"conformer": "1", "shape": "O1-C2-N3-C4 -2°; C2-N3-C4-C5 -80°; O1-C2-C9-N10 -2°; C12-C13-C14-N15 -179°; C14-N15-O16-H31 -179°; hydrogen bond N3-H···N15 1.89 Å", "relative_energy_kj_per_mol": 0.0}
{"conformer": "2", "shape": "O1-C2-N3-C4 -1°; C2-N3-C4-C5 -164°; O1-C2-C9-N10 -1°; C12-C13-C14-N15 -179°; C14-N15-O16-H31 179°; hydrogen bond N3-H···N15 1.90 Å", "relative_energy_kj_per_mol": 2.2}
{"conformer": "3", "shape": "O1-C2-N3-C4 1°; C2-N3-C4-C5 -74°; O1-C2-C9-N10 0°; C12-C13-C14-N15 -180°; C14-N15-O16-H31 -179°; hydrogen bond N3-H···N15 1.91 Å", "relative_energy_kj_per_mol": 3.2}
{"conformer": "4", "shape": "O1-C2-N3-C4 0°; C2-N3-C4-C5 -56°; O1-C2-C9-N10 0°; C12-C13-C14-N15 -179°; C14-N15-O16-H31 -179°; hydrogen bond N3-H···N15 1.90 Å", "relative_energy_kj_per_mol": 4.5}

O=C(NC1CCCC1)c1[nH]ccc1/C=N\O

{"conformer": "1", "shape": "O1-C2-N3-C4 -2°; C2-N3-C4-C5 -169°; O1-C2-C9-N10 10°; C12-C13-C14-N15 129°; C14-N15-O16-H31 -174°; hydrogen bond N3-H···O16 1.89 Å", "relative_energy_kj_per_mol": 0.0}
{"conformer": "2", "shape": "O1-C2-N3-C4 -3°; C2-N3-C4-C5 -82°; O1-C2-C9-N10 15°; C12-C13-C14-N15 23°; C14-N15-O16-H31 178°", "relative_energy_kj_per_mol": 1.8}
{"conformer": "3", "shape": "O1-C2-N3-C4 6°; C2-N3-C4-C5 -161°; O1-C2-C9-N10 -7°; C12-C13-C14-N15 -130°; C14-N15-O16-H31 173°; hydrogen bond N3-H···O16 1.91 Å", "relative_energy_kj_per_mol": 2.0}
{"conformer": "4", "shape": "O1-C2-N3-C4 2°; C2-N3-C4-C5 -67°; O1-C2-C9-N10 -8°; C12-C13-C14-N15 -131°; C14-N15-O16-H31 174°; hydrogen bond N3-H···O16 1.89 Å", "relative_energy_kj_per_mol": 4.7}

COc1c(/C(CCO)=N\O)[nH]c(CN)c1Oc1nc2c([nH]1)CC2

{"conformer": "1", "shape": "C1-O2-C3-C4 136°; C3-C4-C5-C6 -3°; C4-C5-C6-C7 -83°; C5-C6-C7-O8 -67°; C6-C7-O8-H31 35°; hydrogen bond N11-H···O10 1.99 Å", "relative_energy_kj_per_mol": 0.0}
{"conformer": "2", "shape": "C1-O2-C3-C4 -112°; C3-C4-C5-C6 -2°; C4-C5-C6-C7 -78°; C5-C6-C7-O8 176°; C6-C7-O8-H31 177°; hydrogen bond N11-H···O10 1.99 Å", "relative_energy_kj_per_mol": 5.7}
{"conformer": "3", "shape": "C1-O2-C3-C4 -136°; C3-C4-C5-C6 5°; C4-C5-C6-C7 80°; C5-C6-C7-O8 67°; C6-C7-O8-H31 -36°; hydrogen bond N11-H···O10 1.98 Å", "relative_energy_kj_per_mol": 6.3}
{"conformer": "4", "shape": "C1-O2-C3-C4 142°; C3-C4-C5-C6 -1°; C4-C5-C6-C7 -174°; C5-C6-C7-O8 -66°; C6-C7-O8-H31 63°; hydrogen bond O8-H···N9 2.13 Å; hydrogen bond N11-H···O10 1.95 Å", "relative_energy_kj_per_mol": 8.6}
{"conformer": "5", "shape": "C1-O2-C3-C4 -158°; C3-C4-C5-C6 -23°; C4-C5-C6-C7 -69°; C5-C6-C7-O8 93°; C6-C7-O8-H31 -70°; hydrogen bond N11-H···O10 2.11 Å", "relative_energy_kj_per_mol": 12.5}

C[C@H]1CCS[C@]1(N)N(B(O)O)C(=O)c1nnon1

{"conformer": "1", "shape": "S5-C6-N7-H27 176°; S5-C6-N8-B9 -170°; C6-N8-B9-O10 -15°; N8-B9-O10-H29 -178°; N8-B9-O11-H30 -1°; hydrogen bond N7-H···O10 2.25 Å; hydrogen bond O11-H···O13 1.82 Å", "relative_energy_kj_per_mol": 0.0}
{"conformer": "2", "shape": "S5-C6-N7-H27 -176°; S5-C6-N8-B9 -66°; C6-N8-B9-O10 -155°; N8-B9-O10-H29 -172°; N8-B9-O11-H30 12°; hydrogen bond N7-H···O13 2.15 Å", "relative_energy_kj_per_mol": 2.5}
{"conformer": "3", "shape": "S5-C6-N7-H27 172°; S5-C6-N8-B9 154°; C6-N8-B9-O10 -8°; N8-B9-O10-H29 175°; N8-B9-O11-H30 176°; hydrogen bond N7-H···O10 2.07 Å", "relative_energy_kj_per_mol": 29.9}
{"conformer": "4", "shape": "S5-C6-N7-H27 -65°; S5-C6-N8-B9 179°; C6-N8-B9-O10 3°; N8-B9-O10-H29 -178°; N8-B9-O11-H30 179°", "relative_energy_kj_per_mol": 31.7}
{"conformer": "5", "shape": "S5-C6-N7-H27 -22°; S5-C6-N8-B9 -53°; C6-N8-B9-O10 164°; N8-B9-O10-H29 169°; N8-B9-O11-H30 167°", "relative_energy_kj_per_mol": 40.6}

C[C@H]1CCS[C@@]1(N)N(B(O)O)C(=O)c1nnon1

{"conformer": "1", "shape": "S5-C6-N7-H27 55°; S5-C6-N8-B9 -163°; C6-N8-B9-O10 -157°; N8-B9-O10-H29 -178°; N8-B9-O11-H30 2°; hydrogen bond O11-H···N7 1.81 Å", "relative_energy_kj_per_mol": 0.0}
{"conformer": "2", "shape": "S5-C6-N7-H27 -175°; S5-C6-N8-B9 -44°; C6-N8-B9-O10 -28°; N8-B9-O10-H29 -10°; N8-B9-O11-H30 173°; hydrogen bond O10-H···N7 2.04 Å", "relative_energy_kj_per_mol": 6.7}
{"conformer": "3", "shape": "S5-C6-N7-H27 -52°; S5-C6-N8-B9 43°; C6-N8-B9-O10 -42°; N8-B9-O10-H29 -3°; N8-B9-O11-H30 173°; hydrogen bond N7-H···O13 2.02 Å", "relative_energy_kj_per_mol": 12.3}
{"conformer": "4", "shape": "S5-C6-N7-H27 52°; S5-C6-N8-B9 157°; C6-N8-B9-O10 -150°; N8-B9-O10-H29 5°; N8-B9-O11-H30 -177°; hydrogen bond O10-H···N18 1.99 Å", "relative_energy_kj_per_mol": 16.3}
{"conformer": "5", "shape": "S5-C6-N7-H27 55°; S5-C6-N8-B9 -7°; C6-N8-B9-O10 118°; N8-B9-O10-H29 171°; N8-B9-O11-H30 171°; hydrogen bond N7-H···O13 2.30 Å", "relative_energy_kj_per_mol": 19.6}